# Enthalpies of homolysis, computed (gas phase, 298.15 K, some bonds left out, ±2 kJ/mol)

## CC(C)c1ncccc1CN

bond: radicals formed; enthalpy of homolysis (kJ/mol)
C-C: methyl radical, [CH3] + C[CH]c1ncccc1CN; 323
C-C: isopropyl radical, C[CH]C + NCc1[c]nccc1; 402
C-C: CC(C)c1[c]cccn1 + [CH2]N; 395
C-N: [CH2]c1cccnc1C(C)C + amino radical, [NH2]; 308
C-H: [CH2]C(C)c1ncccc1CN + hydrogen atom, [H]; 427
C-H: C[C](C)c1ncccc1CN + hydrogen atom, [H]; 380
C-H: CC(C)c1n[c]ccc1CN + hydrogen atom, [H]; 447
C-H: CC(C)c1nc[c]cc1CN + hydrogen atom, [H]; 474
C-H: CC(C)c1ncc[c]c1CN + hydrogen atom, [H]; 467
C-H: CC(C)c1ncccc1[CH]N + hydrogen atom, [H]; 337
N-H: CC(C)c1ncccc1C[NH] + hydrogen atom, [H]; 418

## BrN1CCOCC1

Br-N: bromine atom, [Br] + C1COCC[N]1; 194
C-H: BrN1C[CH]OCC1 + hydrogen atom, [H]; 400